Bond dissociation enthalpies, calculated (isolated molecules, 298.15 K, ±0.02 eV):

NC(=O)c1nc([N+](=O)[O-])c[nH]1:

| bond | radicals formed | bond dissociation enthalpy (eV) |
| --- | --- | --- |
| C-N | NC(=O)c1n[c]c[nH]1 + O=[N+][O-] | 3.271 |
| C-N | [NH2] (amino radical) + O=[C]c1nc([N+](=O)[O-])c[nH]1 | 4.662 |
| N-H | NC(=O)C1=NC([N+](=O)[O-])=C[N]1 + [H] (hydrogen atom) | 4.665 |
| C-C | N[C]=O + O=[N+]([O-])c1c[nH][c]n1 | 4.867 |
| N-H | [NH]C(=O)c1nc([N+](=O)[O-])c[nH]1 + [H] (hydrogen atom) | 5.099 |
| C-H | NC(=O)c1nc([N+](=O)[O-])[c][nH]1 + [H] (hydrogen atom) | 5.347 |

NCc1c[nH]c(Br)n1:

| bond | radicals formed | bond dissociation enthalpy (eV) |
| --- | --- | --- |
| C-N | [NH2] (amino radical) + [CH2]c1c[nH]c(Br)n1 | 3.248 |
| C-H | N[CH]c1c[nH]c(Br)n1 + [H] (hydrogen atom) | 3.538 |
| C-Br | NCc1c[nH][c]n1 + [Br] (bromine atom) | 3.633 |
| N-H | NCC1=C[N]C(Br)=N1 + [H] (hydrogen atom) | 3.949 |
| N-H | [NH]Cc1c[nH]c(Br)n1 + [H] (hydrogen atom) | 4.357 |
| C-C | [CH2]N + Brc1n[c]c[nH]1 | 4.454 |
| C-H | NCc1[c][nH]c(Br)n1 + [H] (hydrogen atom) | 5.225 |

NCc1c[nH]c(C(=O)O)n1:

| bond | radicals formed | bond dissociation enthalpy (eV) |
| --- | --- | --- |
| C-N | [NH2] (amino radical) + [CH2]c1c[nH]c(C(=O)O)n1 | 3.270 |
| C-H | N[CH]c1c[nH]c(C(=O)O)n1 + [H] (hydrogen atom) | 3.554 |
| N-H | NCC1=C[N]C(C(=O)O)=N1 + [H] (hydrogen atom) | 4.366 |
| N-H | [NH]Cc1c[nH]c(C(=O)O)n1 + [H] (hydrogen atom) | 4.381 |
| C-C | [CH2]N + O=C(O)c1n[c]c[nH]1 | 4.461 |
| C-O | NCc1c[nH]c([C]=O)n1 + [OH] (hydroxyl radical) | 4.867 |
| C-C | NCc1c[nH][c]n1 + O=[C]O | 4.897 |
| O-H | NCc1c[nH]c(C([O])=O)n1 + [H] (hydrogen atom) | 4.921 |
| C-H | NCc1[c][nH]c(C(=O)O)n1 + [H] (hydrogen atom) | 5.257 |

NCc1c[nH]c(C(F)(F)F)n1:

| bond | radicals formed | bond dissociation enthalpy (eV) |
| --- | --- | --- |
| C-N | [NH2] (amino radical) + [CH2]c1c[nH]c(C(F)(F)F)n1 | 3.276 |
| C-H | N[CH]c1c[nH]c(C(F)(F)F)n1 + [H] (hydrogen atom) | 3.543 |
| N-H | NCC1=C[N]C(C(F)(F)F)=N1 + [H] (hydrogen atom) | 4.170 |
| N-H | [NH]Cc1c[nH]c(C(F)(F)F)n1 + [H] (hydrogen atom) | 4.363 |
| C-C | [CH2]N + FC(F)(F)c1n[c]c[nH]1 | 4.455 |
| C-C | NCc1c[nH][c]n1 + F[C](F)F | 4.857 |
| C-F | NCc1c[nH]c([C](F)F)n1 + [F] (fluorine atom) | 5.193 |
| C-H | NCc1[c][nH]c(C(F)(F)F)n1 + [H] (hydrogen atom) | 5.245 |

NCc1c[nH]c(C(N)=O)n1:

| bond | radicals formed | bond dissociation enthalpy (eV) |
| --- | --- | --- |
| C-N | [NH2] (amino radical) + [CH2]c1c[nH]c(C(N)=O)n1 | 3.255 |
| C-H | N[CH]c1c[nH]c(C(N)=O)n1 + [H] (hydrogen atom) | 3.556 |
| N-H | [NH]Cc1c[nH]c(C(N)=O)n1 + [H] (hydrogen atom) | 4.358 |
| N-H | NCC1=C[N]C(C(N)=O)=N1 + [H] (hydrogen atom) | 4.366 |
| C-C | [CH2]N + NC(=O)c1n[c]c[nH]1 | 4.428 |
| C-N | NCc1c[nH]c([C]=O)n1 + [NH2] (amino radical) | 4.569 |
| C-C | NCc1c[nH][c]n1 + N[C]=O | 4.825 |
| N-H | [NH]C(=O)c1nc(CN)c[nH]1 + [H] (hydrogen atom) | 5.036 |
| C-H | NCc1[c][nH]c(C(N)=O)n1 + [H] (hydrogen atom) | 5.235 |

NCc1c[nH]c(C2CC2)n1:

| bond | radicals formed | bond dissociation enthalpy (eV) |
| --- | --- | --- |
| C-N | [NH2] (amino radical) + [CH2]c1c[nH]c(C2CC2)n1 | 3.233 |
| C-H | N[CH]c1c[nH]c(C2CC2)n1 + [H] (hydrogen atom) | 3.632 |
| N-H | NCC1=C[N]C(C2CC2)=N1 + [H] (hydrogen atom) | 3.856 |
| C-H | NCc1c[nH]c([C]2CC2)n1 + [H] (hydrogen atom) | 4.330 |
| N-H | [NH]Cc1c[nH]c(C2CC2)n1 + [H] (hydrogen atom) | 4.340 |
| C-C | [CH2]N + [c]1c[nH]c(C2CC2)n1 | 4.423 |
| C-H | NCc1c[nH]c(C2[CH]C2)n1 + [H] (hydrogen atom) | 4.717 |
| C-C | NCc1c[nH][c]n1 + [CH]1CC1 | 5.178 |
| C-H | NCc1[c][nH]c(C2CC2)n1 + [H] (hydrogen atom) | 5.218 |

NCc1c[nH]c(CO)n1:

| bond | radicals formed | bond dissociation enthalpy (eV) |
| --- | --- | --- |
| C-N | [NH2] (amino radical) + [CH2]c1c[nH]c(CO)n1 | 3.240 |
| C-O | [CH2]c1nc(CN)c[nH]1 + [OH] (hydroxyl radical) | 3.543 |
| C-H | NCc1c[nH]c([CH]O)n1 + [H] (hydrogen atom) | 3.591 |
| C-H | N[CH]c1c[nH]c(CO)n1 + [H] (hydrogen atom) | 3.627 |
| N-H | NCC1=C[N]C(CO)=N1 + [H] (hydrogen atom) | 3.976 |
| N-H | [NH]Cc1c[nH]c(CO)n1 + [H] (hydrogen atom) | 4.341 |
| C-C | [CH2]N + OCc1n[c]c[nH]1 | 4.424 |
| O-H | NCc1c[nH]c(C[O])n1 + [H] (hydrogen atom) | 4.543 |
| C-C | NCc1c[nH][c]n1 + [CH2]O | 4.586 |
| C-H | NCc1[c][nH]c(CO)n1 + [H] (hydrogen atom) | 5.215 |

NCc1c[nH]c(N)n1:

| bond | radicals formed | bond dissociation enthalpy (eV) |
| --- | --- | --- |
| C-N | [NH2] (amino radical) + [CH2]c1c[nH]c(N)n1 | 3.203 |
| N-H | NCC1=C[N]C(N)=N1 + [H] (hydrogen atom) | 3.456 |
| C-H | N[CH]c1c[nH]c(N)n1 + [H] (hydrogen atom) | 3.533 |
| N-H | [NH]c1nc(CN)c[nH]1 + [H] (hydrogen atom) | 3.632 |
| N-H | [NH]Cc1c[nH]c(N)n1 + [H] (hydrogen atom) | 4.340 |
| C-C | [CH2]N + Nc1n[c]c[nH]1 | 4.443 |
| C-N | NCc1c[nH][c]n1 + [NH2] (amino radical) | 4.766 |
| C-H | NCc1[c][nH]c(N)n1 + [H] (hydrogen atom) | 5.204 |